Calculated conformers (gas phase, atoms numbered as in the SMILES, hydrogens last, from a machine-learned potential, ±0.1 kcal/mol)

**COc1ccc(-c2ccc([N+](=O)[O-])s2)cc1**

{"conformer": "1", "shape": "C1-O2-C3-C4 0°; C5-C6-C7-C8 -151°; C9-C10-N11-O12 -1°", "delta_e_kcal_per_mol": 0.00}
{"conformer": "2", "shape": "C1-O2-C3-C4 -180°; C5-C6-C7-C8 -150°; C9-C10-N11-O12 -1°", "delta_e_kcal_per_mol": 0.09}

**COc1ccc(-c2cccs2)s1**

{"conformer": "1", "shape": "C1-O2-C3-C4 0°; C5-C6-C7-C8 -178°", "delta_e_kcal_per_mol": 0.00}
{"conformer": "2", "shape": "C1-O2-C3-C4 -1°; C5-C6-C7-C8 32°", "delta_e_kcal_per_mol": 0.53}
{"conformer": "3", "shape": "C1-O2-C3-C4 -180°; C5-C6-C7-C8 -179°", "delta_e_kcal_per_mol": 0.87}
{"conformer": "4", "shape": "C1-O2-C3-C4 -179°; C5-C6-C7-C8 -32°", "delta_e_kcal_per_mol": 1.23}